Isomers, calculated (gas phase, 298.15 K, ±0.013 eV):

C15H26N2O2S:

isomer: enthalpy above the lowest of these (eV)
- NN[C@]12OC[C@H]1CS[C@H]2C[C@@H]1CC[C@H]2CCCC[C@@H]2O1: 0.000
- NN[C@]12OC[C@H]1CS[C@@H]2C[C@H]1CC[C@H]2CCCC[C@@H]2O1: 0.443
- NN[C@]12OC[C@H]1CS[C@H]2C[C@H]1CC[C@H]2CCCC[C@H]2O1: 0.478
- NN[C@]12OC[C@H]1CS[C@@H]2C[C@H]1CC[C@H]2CCCC[C@H]2O1: 0.482

C16H12Cl2:

- C=C(/C=C/c1ccc(Cl)cc1)c1ccc(Cl)cc1: 0.000
- C=C(/C=C\c1ccc(Cl)cc1)c1ccc(Cl)cc1: 0.114